Computed vibrations (isolated molecules, harmonic):

**COc1ccc([C@@H]2O[C@H]2C(C)(C)C)cc1, C13H18O2**

Vibrational wavenumbers, cm⁻¹: 31, 50, 60, 87, 110, 173, 193, 214, 228, 253, 267, 277, 294, 304, 346, 365, 396, 421, 433, 456, 482, 526, 556, 591, 644, 728, 765, 782, 822, 839, 850, 878, 925, 946, 951, 954, 962, 964, 984, 1030, 1048, 1052, 1084, 1124, 1126, 1150, 1183, 1192, 1213, 1229, 1249, 1262, 1273, 1289, 1314, 1333, 1338, 1375, 1400, 1401, 1426, 1448, 1479, 1486, 1492, 1492, 1498, 1507, 1511, 1512, 1518, 1531, 1559, 1632, 1668, 3021, 3025, 3028, 3035, 3085, 3089, 3100, 3104, 3105, 3109, 3114, 3120, 3143, 3159, 3172, 3190, 3208, 3221
Zero-point energy: 745 kJ/mol
Entropy at 298.15 K (vibrations below 60 cm^-1 counted as 60): 513.3 J/(mol K)
Rotational constants (GHz): 1.831, 0.235, 0.228

**C=C(C#N)/C=C/c1ccc(OC)cc1, C12H11NO**

Vibrational wavenumbers, cm⁻¹: 23, 49, 72, 101, 140, 147, 194, 231, 260, 282, 298, 330, 385, 424, 457, 474, 519, 561, 619, 637, 648, 720, 737, 782, 798, 821, 838, 873, 875, 920, 951, 976, 991, 997, 1028, 1081, 1131, 1182, 1197, 1214, 1237, 1278, 1302, 1323, 1340, 1349, 1363, 1440, 1458, 1480, 1507, 1517, 1555, 1620, 1636, 1660, 1681, 2281, 3025, 3095, 3150, 3162, 3164, 3175, 3179, 3190, 3210, 3223, 3266
Zero-point energy: 519 kJ/mol
Entropy at 298.15 K (vibrations below 60 cm^-1 counted as 60): 477.5 J/(mol K)
Rotational constants (GHz): 2.341, 0.255, 0.230

**C[C@@H](N)c1nnn(C(F)F)n1, C4H7F2N5**

Vibrational wavenumbers, cm⁻¹: 18, 57, 82, 124, 166, 243, 250, 288, 332, 404, 422, 499, 513, 618, 686, 704, 784, 870, 902, 933, 1018, 1024, 1063, 1115, 1160, 1164, 1171, 1223, 1239, 1278, 1324, 1388, 1393, 1408, 1413, 1426, 1458, 1500, 1504, 1541, 1671, 3043, 3071, 3124, 3147, 3160, 3499, 3582
Zero-point energy: 353 kJ/mol
Entropy at 298.15 K (vibrations below 60 cm^-1 counted as 60): 425.0 J/(mol K)
Rotational constants (GHz): 2.270, 0.632, 0.582

**CC(=O)Nc1cc(O)nc(C(C)C)n1, C9H13N3O2**

Vibrational wavenumbers, cm⁻¹: 20, 23, 56, 75, 120, 127, 190, 209, 226, 249, 252, 261, 321, 323, 359, 436, 518, 542, 549, 570, 576, 637, 651, 710, 721, 730, 818, 885, 885, 938, 946, 980, 1000, 1004, 1022, 1049, 1059, 1124, 1138, 1181, 1203, 1235, 1246, 1314, 1321, 1357, 1398, 1405, 1412, 1431, 1460, 1479, 1483, 1494, 1497, 1498, 1508, 1523, 1551, 1644, 1657, 1773, 3037, 3039, 3057, 3078, 3114, 3117, 3122, 3127, 3134, 3167, 3277, 3626, 3782
Zero-point energy: 580 kJ/mol
Entropy at 298.15 K (vibrations below 60 cm^-1 counted as 60): 498.9 J/(mol K)
Rotational constants (GHz): 1.218, 0.386, 0.313

**C=C/C=C(\C(N)=O)C(=O)CF, C7H8FNO2**

Vibrational wavenumbers, cm⁻¹: 48, 57, 90, 111, 134, 184, 228, 271, 309, 364, 408, 414, 451, 472, 562, 579, 631, 681, 708, 779, 796, 942, 964, 975, 980, 1035, 1038, 1101, 1140, 1206, 1267, 1310, 1319, 1336, 1392, 1415, 1462, 1495, 1610, 1618, 1668, 1710, 1748, 3058, 3142, 3146, 3178, 3231, 3250, 3548, 3707
Zero-point energy: 378 kJ/mol
Entropy at 298.15 K (vibrations below 60 cm^-1 counted as 60): 440.9 J/(mol K)
Rotational constants (GHz): 1.140, 1.015, 0.583

**Fc1nc(C(F)(F)F)no1, C3F4N2O**

Vibrational wavenumbers, cm⁻¹: 41, 125, 163, 294, 345, 384, 431, 503, 560, 602, 729, 729, 780, 782, 938, 995, 1065, 1209, 1221, 1253, 1378, 1477, 1590, 1685
Zero-point energy: 115 kJ/mol
Entropy at 298.15 K (vibrations below 60 cm^-1 counted as 60): 368.5 J/(mol K)
Rotational constants (GHz): 3.273, 0.843, 0.759